**Computed isomers of C12H13NO5 (gas phase, 298.15 K, from a machine-learned potential, ±0.3 kcal/mol)**

isomer: ΔH relative to the lowest isomer listed (kcal/mol)
- COC[C@@H]1COC(=O)[C@@H]1c1ccc([N+](=O)[O-])cc1: 1.0
- COC[C@@H]1COC(=O)[C@H]1c1ccc([N+](=O)[O-])cc1: 0.0